# Calculated acidities (isolated molecules, 298.15 K, ±0.03 eV)

## C=C(C=CC(=O)OC)B(O)O

| ion formed | atom | deprotonation enthalpy (eV) |
| --- | --- | --- |
| C=C(C=CC(=O)OC)B([O-])O | O | 15.046 |

## CC(=O)Oc1ccncc1Cc1ccccc1

| ion formed | atom | deprotonation enthalpy (eV) |
| --- | --- | --- |
| [CH2-]C(=O)Oc1ccncc1Cc1ccccc1 | C | 15.386 |

## CC#CC(O)(O)Cc1ccc(F)cc1

| ion formed | atom | deprotonation enthalpy (eV) |
| --- | --- | --- |
| CC#CC([O-])(O)Cc1ccc(F)cc1 | O | 15.279 |

## C=CC(NC(=O)c1ccccc1)SC

| ion formed | atom | deprotonation enthalpy (eV) |
| --- | --- | --- |
| C=CC([N-]C(=O)c1ccccc1)SC | N | 14.934 |

## N#Cc1ccc(CC(=O)SCCO)cc1

| ion formed | atom | deprotonation enthalpy (eV) |
| --- | --- | --- |
| N#Cc1ccc([CH-]C(=O)SCCO)cc1 | C | 14.133 |
| N#Cc1ccc(CC(=O)SCC[O-])cc1 | O | 15.696 |